# Isomers (calculated, isolated molecules, 298.15 K)

## C8H12O (±0.018 eV)

isomer: relative enthalpy (eV)
Cc1ccc(C(C)C)o1: 0.000
CC(=O)[C@@H]1CC=CCC1: 0.054
C=C/C=C/C(=O)C(C)C: 0.661
C=C(C)CC(=O)C1CC1: 1.018
C=C[C@@H](C=O)C1CCC1: 1.436
C=COC/C=C/C(=C)C: 1.674
C#C[C@@H]1CCCOCC1: 1.959
C=CC/C=C/COC=C: 1.986
OC[C@@H]1C=C(C2CC2)C1: 2.190
C/C(=C\[C@@H]1CO1)C1CC1: 2.341
C#CCCOCC(=C)C: 2.486
C#CCCOC1CCC1: 2.677

## C13H12F3N (±0.012 eV)

FC(F)(F)c1ccc(/N=C/C=C/C2CC2)cc1: 0.000
FC(F)(F)c1ccc(/N=C/C=C\C2CC2)cc1: 0.010
FC(F)(F)c1ccc(/N=C\C=C\C2CC2)cc1: 0.084
FC(F)(F)c1ccc(/N=C\C=C/C2CC2)cc1: 0.111

## C13H15N5OS (±0.013 eV)

O/N=C\[C@@H]1CC[C@@H](/C=N/c2cncc3sncc23)CN1: 0.000
O/N=C/[C@@H]1CC[C@H](/C=N/c2cncc3sncc23)CN1: 0.033
O/N=C/[C@@H]1CC[C@H](/C=N\c2cncc3sncc23)CN1: 0.139
O/N=C\[C@@H]1CC[C@@H](/C=N\c2cncc3sncc23)CN1: 0.139

## C12H16N2O3 (±0.03 eV)

CC(=O)OCNC(=O)c1cccc(N(C)C)c1: 0.000
CC(=O)Oc1cccc(C(=O)NCN(C)C)c1: 0.229
CC(C)(C)CNC(=O)c1cccc([N+](=O)[O-])c1: 2.379

## C7H11F3O3 (±0.01 eV)

CC(=O)C[C@@H](O)[C@@H](O)CC(F)(F)F: 0.000
CC(=O)C[C@@H](O)[C@H](O)CC(F)(F)F: 0.068

## C4H8O5 (±0.018 eV)

COC(=O)CC(O)(O)O: 0.000
CC(=O)OC(O)(O)CO: 0.082
CO[C@@](O)(CO)C(=O)O: 0.641
O=C(OCO)[C@@H](O)CO: 0.752
O=C(OCCO)C(O)O: 0.842
CO[C@@H](O)C(=O)OCO: 1.045
O=C(O)COCOCO: 1.078
COCOC(=O)C(O)O: 1.162

## C10H16N2O2 (±0.01 eV)

CCO[C@@H]1c2conc2N[C@]1(C)CC: 0.000
CCO[C@@H]1c2conc2N[C@@]1(C)CC: 0.023

## C15H26F3NO3 (±0.014 eV)

CCO[C@@H]1CC[C@@H](CC[C@@H]2NCCCO2)C[C@H]1OC(F)(F)F: 0.000
CCO[C@@H]1CC[C@@H](CC[C@H]2NCCCO2)C[C@H]1OC(F)(F)F: 0.170
CCO[C@@H]1CC[C@H](CC[C@@H]2NCCCO2)C[C@@H]1OC(F)(F)F: 0.285
CCO[C@@H]1CC[C@@H](CC[C@@H]2NCCCO2)C[C@@H]1OC(F)(F)F: 0.366